**Bond dissociation enthalpies (calculated, isolated molecules, 298.15 K, some bonds left out, from a machine-learned potential, ±0.02 eV)**

**CSc1cnc(S)nc1**

bond: radicals formed; bond dissociation enthalpy (eV)
- C-S: [CH3] + [S]c1cnc(S)nc1; 2.870
- C-S: C[S] + Sc1nc[c]cn1; 3.799
- C-S: CSc1cn[c]nc1 + [SH]; 3.791
- C-H: [CH2]Sc1cnc(S)nc1 + [H]; 4.090
- C-H: CSc1[c]nc(S)nc1 + [H]; 4.598
- S-H: CSc1cnc([S])nc1 + [H]; 3.845

**N#CCC=NCC(N)=O**

- C-C: [C]#N + [CH2]C=NCC(N)=O; 4.637
- C-C: [CH2]C#N + [CH]=NCC(N)=O; 3.584
- C-N: [N]=CCC#N + [CH2]C(N)=O; 3.250
- C-C: [CH2]N=CCC#N + N[C]=O; 3.324
- C-N: N#CCC=NC[C]=O + [NH2]; 4.425
- C-H: N#C[CH]C=NCC(N)=O + [H]; 3.675
- C-H: N#CC[C]=NCC(N)=O + [H]; 4.275
- C-H: N#CCC=N[CH]C(N)=O + [H]; 3.670
- N-H: N#CCC=NCC([NH])=O + [H]; 5.000

**O=C(Br)CCCl**

- C-Br: O=[C]CCCl + [Br]; 2.998
- C-C: [CH2]C(=O)Br + [CH2]Cl; 3.606
- C-Cl: [CH2]CC(=O)Br + [Cl]; 3.619
- C-H: O=C(Br)[CH]CCl + [H]; 4.097
- C-H: O=C(Br)C[CH]Cl + [H]; 4.250

**C#CC(C=C)SC#N**

- C-C: [C]#C + C=C[CH]SC#N; 4.610
- C-C: C#C[CH]SC#N + [CH]=C; 3.765
- C-S: C#C[CH]C=C + N#C[S]; 2.043
- C-S: C#CC([S])C=C + [C]#N; 4.429
- C-H: [C]#CC(C=C)SC#N + [H]; 5.818
- C-H: C#C[C](C=C)SC#N + [H]; 3.354
- C-H: C#CC([C]=C)SC#N + [H]; 4.824
- C-H: [CH]=CC(C#C)SC#N + [H]; 4.866